Calculated conformers (gas phase, atoms numbered as in the SMILES, hydrogens last, from a machine-learned potential, ±0.004 eV)

C[C@H]([C@H]1CCCC[C@H]2CN[C@H]21)[C@@]1(S)C[C@H](B(O)O)OCS[C@@H]1N:

conformer,shape,ΔE (eV)
1,C1-C2-C3-C4 -69°; C1-C2-C12-S13 57°; C2-C12-S13-H42 -63°; C14-C15-B16-O17 -126°; C15-B16-O17-H46 1°; hydrogen bond O17-H···O19 2.07 Å,0.000
2,C1-C2-C3-C4 -35°; C1-C2-C12-S13 -49°; C2-C12-S13-H42 51°; C14-C15-B16-O17 -149°; C15-B16-O17-H46 -177°,0.508

C[C@H]([C@H]1CCCC[C@@H]2CN[C@H]21)[C@]1(S)C[C@H](B(O)O)OCS[C@H]1N:

conformer,shape,ΔE (eV)
1,C1-C2-C3-C4 -29°; C1-C2-C12-S13 77°; C2-C12-S13-H42 -158°; C14-C15-B16-O17 -124°; C15-B16-O17-H46 1°; hydrogen bond O17-H···O19 2.12 Å,0.000
2,C1-C2-C3-C4 -29°; C1-C2-C12-S13 77°; C2-C12-S13-H42 -42°; C14-C15-B16-O17 -119°; C15-B16-O17-H46 -1°; hydrogen bond O17-H···O19 2.19 Å,0.140
3,C1-C2-C3-C4 58°; C1-C2-C12-S13 -156°; C2-C12-S13-H42 162°; C14-C15-B16-O17 -124°; C15-B16-O17-H46 2°; hydrogen bond O17-H···O19 2.11 Å,0.205
4,C1-C2-C3-C4 -36°; C1-C2-C12-S13 -165°; C2-C12-S13-H42 -62°; C14-C15-B16-O17 -116°; C15-B16-O17-H46 -2°; hydrogen bond O17-H···O19 2.19 Å,0.231
5,C1-C2-C3-C4 -34°; C1-C2-C12-S13 -170°; C2-C12-S13-H42 82°; C14-C15-B16-O17 -156°; C15-B16-O17-H46 -178°,0.359

COC(=O)c1cccc(NC(=O)CO)c1:

conformer,shape,ΔE (eV)
1,C1-O2-C3-O4 0°; O2-C3-C5-C6 -1°; C8-C9-N10-C11 1°; C9-N10-C11-O12 0°; N10-C11-C13-O14 0°; hydrogen bond N10-H···O14 2.03 Å,0.000
2,C1-O2-C3-O4 0°; O2-C3-C5-C6 0°; C8-C9-N10-C11 -3°; C9-N10-C11-O12 1°; N10-C11-C13-O14 -180°; hydrogen bond O14-H···O12 1.99 Å,0.002
3,C1-O2-C3-O4 0°; O2-C3-C5-C6 -179°; C8-C9-N10-C11 4°; C9-N10-C11-O12 -1°; N10-C11-C13-O14 9°; hydrogen bond N10-H···O14 2.11 Å,0.018
4,C1-O2-C3-O4 0°; O2-C3-C5-C6 179°; C8-C9-N10-C11 2°; C9-N10-C11-O12 1°; N10-C11-C13-O14 -178°; hydrogen bond O14-H···O12 1.99 Å,0.020
5,C1-O2-C3-O4 0°; O2-C3-C5-C6 -179°; C8-C9-N10-C11 180°; C9-N10-C11-O12 0°; N10-C11-C13-O14 0°; hydrogen bond N10-H···O14 2.03 Å,0.029

C[C@H]1C[C@]1(F)[C@H](CN[C@@H]1CCNCN1)[C@]1([P@](C)CO)CCCCO1:

conformer,shape,ΔE (eV)
1,C3-C4-C6-C7 -19°; C4-C6-C7-N8 80°; C6-C7-N8-C9 -171°; C7-N8-C9-C10 -60°; C4-C6-C15-P16 57°; N8 on C9 equatorial; C6 on C15 axial; P16 on C15 equatorial,0.000
2,C3-C4-C6-C7 -152°; C4-C6-C7-N8 -76°; C6-C7-N8-C9 162°; C7-N8-C9-C10 -174°; C4-C6-C15-P16 -177°; hydrogen bond N14-H···O19 2.13 Å; hydrogen bond O19-H···N8 1.80 Å,0.274
3,C3-C4-C6-C7 -168°; C4-C6-C7-N8 56°; C6-C7-N8-C9 165°; C7-N8-C9-C10 50°; C4-C6-C15-P16 41°; hydrogen bond O19-H···O24 1.90 Å,0.342
4,C3-C4-C6-C7 -144°; C4-C6-C7-N8 -58°; C6-C7-N8-C9 172°; C7-N8-C9-C10 58°; C4-C6-C15-P16 -149°; hydrogen bond O19-H···O24 1.84 Å,0.357
5,C3-C4-C6-C7 -142°; C4-C6-C7-N8 -19°; C6-C7-N8-C9 -88°; C7-N8-C9-C10 -75°; C4-C6-C15-P16 -146°; N8 on C9 equatorial; C6 on C15 axial; P16 on C15 axial,0.381

C[C@H]1C[C@]1(F)[C@H](CN[C@@H]1CCNCN1)[C@@]1([P@](C)CO)CCCCO1:

conformer,shape,ΔE (eV)
1,C3-C4-C6-C7 44°; C4-C6-C7-N8 64°; C6-C7-N8-C9 -178°; C7-N8-C9-C10 -172°; C4-C6-C15-P16 71°; N8 on C9 equatorial; C6 on C15 axial; P16 on C15 equatorial,0.000
2,C3-C4-C6-C7 -157°; C4-C6-C7-N8 55°; C6-C7-N8-C9 80°; C7-N8-C9-C10 -176°; C4-C6-C15-P16 -153°; N8 on C9 equatorial; C6 on C15 axial; P16 on C15 equatorial,0.008
3,C3-C4-C6-C7 53°; C4-C6-C7-N8 144°; C6-C7-N8-C9 166°; C7-N8-C9-C10 -177°; C4-C6-C15-P16 65°; N8 on C9 equatorial; C6 on C15 axial; P16 on C15 equatorial,0.056
4,C3-C4-C6-C7 -172°; C4-C6-C7-N8 53°; C6-C7-N8-C9 103°; C7-N8-C9-C10 56°; C4-C6-C15-P16 38°; N8 on C9 equatorial; C6 on C15 axial; P16 on C15 equatorial,0.061
5,C3-C4-C6-C7 -171°; C4-C6-C7-N8 52°; C6-C7-N8-C9 100°; C7-N8-C9-C10 -92°; C4-C6-C15-P16 37°; N8 on C9 equatorial; C6 on C15 axial; P16 on C15 equatorial,0.117

C[C@H]1C[C@]1(F)[C@@H](CN[C@H]1CCNCN1)[C@@]1([P@@](C)CO)CCCCO1:

conformer,shape,ΔE (eV)
1,C3-C4-C6-C7 -26°; C4-C6-C7-N8 -151°; C6-C7-N8-C9 165°; C7-N8-C9-C10 164°; C4-C6-C15-P16 -59°; hydrogen bond N8-H···O24 2.20 Å; hydrogen bond O19-H···O24 1.95 Å,0.000
2,C3-C4-C6-C7 -33°; C4-C6-C7-N8 -147°; C6-C7-N8-C9 162°; C7-N8-C9-C10 165°; C4-C6-C15-P16 -59°; hydrogen bond N8-H···O24 2.26 Å,0.127
3,C3-C4-C6-C7 73°; C4-C6-C7-N8 -85°; C6-C7-N8-C9 179°; C7-N8-C9-C10 78°; C4-C6-C15-P16 160°; N8 on C9 equatorial; C6 on C15 equatorial; P16 on C15 axial,0.163
4,C3-C4-C6-C7 85°; C4-C6-C7-N8 -63°; C6-C7-N8-C9 -64°; C7-N8-C9-C10 174°; C4-C6-C15-P16 172°,0.245
5,C3-C4-C6-C7 -31°; C4-C6-C7-N8 -160°; C6-C7-N8-C9 170°; C7-N8-C9-C10 66°; C4-C6-C15-P16 -52°; hydrogen bond N8-H···O24 2.14 Å,0.262